Electron affinities of radicals (calculated, isolated molecules, 298.15 K, from a machine-learned potential, ±2 kJ/mol)

{"radical": "[CH2]C(=O)NCC(C)C#N", "anion": "[CH2-]C(=O)NCC(C)C#N", "electron_affinity_kj_per_mol": 184}
{"radical": "CC(=O)[N]CC(C)C#N", "anion": "CC(=O)[N-]CC(C)C#N", "electron_affinity_kj_per_mol": 308}
{"radical": "C[C](C#N)CNC(C)=O", "anion": "CC(=O)NC[C-](C)C#N", "electron_affinity_kj_per_mol": 162}
{"radical": "[CH2]C(=O)NCC(C)C=O", "anion": "[CH2-]C(=O)NCC(C)C=O", "electron_affinity_kj_per_mol": 169}
{"radical": "CC(=O)[N]CC(C)C=O", "anion": "CC(=O)[N-]CC(C)C=O", "electron_affinity_kj_per_mol": 288}
{"radical": "C[C](C=O)CNC(C)=O", "anion": "CC(=O)NC[C-](C)C=O", "electron_affinity_kj_per_mol": 216}
{"radical": "[CH2]C(=O)NCC(C)CN", "anion": "[CH2-]C(=O)NCC(C)CN", "electron_affinity_kj_per_mol": 167}
{"radical": "CC(=O)[N]CC(C)CN", "anion": "CC(=O)[N-]CC(C)CN", "electron_affinity_kj_per_mol": 275}